**Computed geometry (gas phase, Å, at the energy minimum)**

35
C12H20N2O
H -0.173 1.506 -2.347
H 1.741 -0.642 -1.653
H -1.555 1.908 0.332
H 3.621 0.376 -0.332
H -0.616 -0.766 -1.986
C 0.511 2.742 0.197
C -2.685 -0.371 -0.403
H 3.163 -0.444 1.180
H -1.365 3.084 -0.964
H 0.818 3.743 -0.099
C -0.298 -0.265 -1.067
H 2.313 -2.214 0.224
H 0.484 -1.665 1.840
H -2.945 -0.522 -1.446
N -3.677 -0.005 0.312
C -0.133 1.256 -1.289
C 1.204 1.620 -0.602
C 2.949 0.411 0.541
C -1.128 -2.090 0.491
H -1.077 -0.015 0.923
H 0.397 -3.354 1.353
C -1.282 -0.630 0.048
H 1.124 -2.785 -0.922
H 2.025 1.931 -1.262
C -0.855 2.309 -0.396
H -1.340 -2.759 -0.349
H 0.612 2.638 1.275
H -4.121 0.457 2.058
H 3.173 1.314 1.107
O -3.298 0.170 1.657
N 1.555 0.426 0.155
C 1.144 -0.673 -0.722
C 0.288 -2.329 0.996
H -1.862 -2.301 1.269
C 1.288 -2.061 -0.119

Structure: CN1[C@H]2CCC[C@H](/C=N\O)[C@H]2[C@H]2CC[C@H]21